## Reaction enthalpies from bond strengths (calculated, isolated molecules, 298.15 K, bond dissociation enthalpies in kJ/mol, from a machine-learned potential, ±2 kJ/mol)

CC#CCC(CN)=NC + OO -> CC#CCO + CN=C(O)CN
Broken: C-C in CC#CCC(CN)=NC 312, O-O in OO 210
Formed: C-O in CC#CCO 337, C-O in CN=C(O)CN 445
ΔH = 522 - 782 = -260 kJ/mol